# Acidities (computed, gas phase, 298.15 K, ±2 kJ/mol)

## CC(=O)CB(O)O

ion formed: atom | deprotonation enthalpy (kJ/mol)
CC(=O)[CH-]B(O)O: C | 1450
CC(=O)CB([O-])O: O | 1469
[CH2-]C(=O)CB(O)O: C | 1486

## CC(=O)CC(=O)C#N

CC(=O)[CH-]C(=O)C#N: C | 1336
[CH2-]C(=O)CC(=O)C#N: C | 1460

## CC(=O)CC(=O)CC1CC1

CC(=O)[CH-]C(=O)CC1CC1: C | 1421
CC(=O)CC(=O)[CH-]C1CC1: C | 1486
[CH2-]C(=O)CC(=O)CC1CC1: C | 1490

## CC(=O)CC(=O)CS(C)(=O)=O

CC(=O)[CH-]C(=O)CS(C)(=O)=O: C | 1371
CC(=O)CC(=O)[CH-]S(C)(=O)=O: C | 1391
[CH2-]C(=O)CC(=O)CS(C)(=O)=O: C | 1464
[CH2-]S(=O)(=O)CC(=O)CC(C)=O: C | 1480

## CC(=O)CC(=O)S

CC(=O)CC(=O)[S-]: S | 1371
CC(=O)[CH-]C(=O)S: C | 1393

## CC(=O)CC(=O)[Si](C)(C)C

CC(=O)[CH-]C(=O)[Si](C)(C)C: C | 1406

## CC(=O)CC(=O)c1ccc(C(F)(F)F)cc1

CC(=O)[CH-]C(=O)c1ccc(C(F)(F)F)cc1: C | 1386
[CH2-]C(=O)CC(=O)c1ccc(C(F)(F)F)cc1: C | 1469

## CC(=O)CC(N)=O

CC(=O)[CH-]C(N)=O: C | 1426
[CH2-]C(=O)CC(N)=O: C | 1474
CC(=O)CC([NH-])=O: N | 1482